## Dissociation curves (computed, gas phase, molecules kept rigid in the shapes that they have in contact, zero with the same shapes far apart, ±0.4 kJ/mol)

### O=C(S)CO and Fc1ccccc1, S···C

distance (Å): interaction energy (kJ/mol)
3.47: -8.5
3.67: -18.1
3.87: -20.3
4.07: -19.1
4.27: -16.6
4.57: -12.5
4.87: -9.1
5.37: -5.1
5.87: -2.8
6.87: -0.9
7.87: -0.3
9.87: 0.0

### O=C=CF and N#Cc1ccccc1, C···N

2.62: -12.5
2.82: -19.8
3.02: -21.6
3.22: -20.6
3.42: -18.5
3.72: -14.9
4.02: -11.7
4.52: -7.9
5.02: -5.4
6.02: -2.6
7.02: -1.5
9.02: -0.7